Calculated reaction energies (isolated molecules, 298.15 K, ±2 kJ/mol)

reaction	heat of reaction (kJ/mol)	Gibbs energy of reaction (kJ/mol)
COC(O)C1CC(SC)CO1 -> CSC1COC(C=O)C1 + methanol, CO	56	6
CS(=O)COCC(C)(C)C + water, O -> CSCOCC(C)(C)C + hydrogen peroxide, OO	207	200
CC(=O)OCC(C)O -> CC(=O)COC(C)=O + hydrogen, [H][H]	68	31
O=Cc1nc(CO)co1 -> O=Cc1coc(C=O)n1 + hydrogen, [H][H]	72	38
hydrogen cyanide, C#N + CC(C)(N)C(F)F -> CC(N)(C#N)C(F)F + methane, C	-13	-13
OC(O)C=COC(F)(F)F -> O=CC=COC(F)(F)F + water, O	17	-30
NCCC(O)C(N)=O -> N#CC(O)CCN + water, O	93	45
Fc1ncc(Br)c(Cl)n1 + hydrogen chloride, Cl -> Fc1ncc(Br)cn1 + chlorine, ClCl	119	118